## Reaction enthalpies from bond strengths (computed, isolated molecules, 298.15 K, bond dissociation enthalpies in kJ/mol, machine-learned potential, ±2 kJ/mol)

CCc1cccc(N)n1 + BrBr -> CCBr + Nc1cccc(Br)n1
Broken: C-C in CCc1cccc(N)n1 414.6, Br-Br in BrBr 192.5
Formed: C-Br in CCBr 296.5, C-Br in Nc1cccc(Br)n1 326.8
ΔH = 607.1 - 623.3 = -16.2 kJ/mol

CCc1cccc(OC)n1 + S -> CCc1cccc(S)n1 + CO
Broken: C-O in CCc1cccc(OC)n1 435.8, S-H in S 380.5
Formed: C-S in CCc1cccc(S)n1 354.7, O-H in CO 438.1
ΔH = 816.3 - 792.8 = 23.5 kJ/mol